Acidities, computed (isolated molecules, 298.15 K, ±0.6 kcal/mol):

CC(=O)CSC[N+](=O)[O-]

| ion formed | atom | deprotonation enthalpy (kcal/mol) |
| --- | --- | --- |
| CC(=O)CS[CH-][N+](=O)[O-] | C | 338.5 |
| CC(=O)[CH-]SC[N+](=O)[O-] | C | 342.8 |
| [CH2-]C(=O)CSC[N+](=O)[O-] | C | 350.2 |

C=C(C)CC(C)OC(=O)Cc1ccc(Cl)cc1

| ion formed | atom | deprotonation enthalpy (kcal/mol) |
| --- | --- | --- |
| C=C(C)CC(C)OC(=O)[CH-]c1ccc(Cl)cc1 | C | 349.0 |

CC(=O)COC(=O)Cc1ccc(C(F)(F)F)cc1

| ion formed | atom | deprotonation enthalpy (kcal/mol) |
| --- | --- | --- |
| CC(=O)COC(=O)[CH-]c1ccc(C(F)(F)F)cc1 | C | 335.1 |
| CC(=O)[CH-]OC(=O)Cc1ccc(C(F)(F)F)cc1 | C | 351.9 |
| [CH2-]C(=O)COC(=O)Cc1ccc(C(F)(F)F)cc1 | C | 352.4 |

C#CCCC(=O)NO

| ion formed | atom | deprotonation enthalpy (kcal/mol) |
| --- | --- | --- |
| C#CCCC(=O)[N-]O | N | 339.3 |
| C#CCCC(=O)N[O-] | O | 350.2 |
| C#CC[CH-]C(=O)NO | C | 360.2 |
| [C-]#CCCC(=O)NO | C | 363.0 |

CSC1COC(O)C1

| ion formed | atom | deprotonation enthalpy (kcal/mol) |
| --- | --- | --- |
| CSC1COC([O-])C1 | O | 358.6 |

CC#Cc1cccc(-c2ccc(N)cc2)c1

| ion formed | atom | deprotonation enthalpy (kcal/mol) |
| --- | --- | --- |
| CC#Cc1cccc(-c2ccc([NH-])cc2)c1 | N | 358.8 |

C=Cc1cc(NN)c(C=Nc2cccc(N(C)C)c2)c(Br)c1C

| ion formed | atom | deprotonation enthalpy (kcal/mol) |
| --- | --- | --- |
| C=Cc1cc([N-]N)c(C=Nc2cccc(N(C)C)c2)c(Br)c1C | N | 355.3 |
| C=Cc1cc(N[NH-])c(C=Nc2cccc(N(C)C)c2)c(Br)c1C | N | 358.1 |

CC(C)(C)c1ccc(C(=O)O)nn1

| ion formed | atom | deprotonation enthalpy (kcal/mol) |
| --- | --- | --- |
| CC(C)(C)c1ccc(C(=O)[O-])nn1 | O | 340.7 |

[O-][O+]=CC1CCC1

| ion formed | atom | deprotonation enthalpy (kcal/mol) |
| --- | --- | --- |
| [O-][O+]=C[C-]1CCC1 | C | 343.7 |